# Enthalpies of homolysis, computed (isolated molecules, 298.15 K, some bonds left out, ±1.6 kJ/mol)

## C=CBr

bond: radicals formed; enthalpy of homolysis (kJ/mol)
C-H: [CH]=CBr + hydrogen atom ([H]); 461
C-H: C=[C]Br + hydrogen atom ([H]); 453
C-Br: vinyl radical ([CH]=C) + bromine atom ([Br]); 334

## propene (C=CC)

C-H: [CH]=CC + hydrogen atom ([H]); 465
C-H: C=[C]C + hydrogen atom ([H]); 450
C-C: vinyl radical ([CH]=C) + methyl radical ([CH3]); 423
C-H: allyl radical ([CH2]C=C) + hydrogen atom ([H]); 366

## acrylonitrile (C=CC#N)

C-C: vinyl radical ([CH]=C) + [C]#N; 549
C-H: [CH]=CC#N + hydrogen atom ([H]); 475
C-H: C=[C]C#N + hydrogen atom ([H]); 445

## acrylic acid (C=CC(=O)O)

C-H: C=[C]C(=O)O + hydrogen atom ([H]); 470
C-H: [CH]=CC(=O)O + hydrogen atom ([H]); 469
O-H: C=CC([O])=O + hydrogen atom ([H]); 460
C-O: C=C[C]=O + hydroxyl radical ([OH]); 455
C-C: vinyl radical ([CH]=C) + O=[C]O; 435

## C=CC(=O)OO

C-H: C=[C]C(=O)OO + hydrogen atom ([H]); 474
C-H: [CH]=CC(=O)OO + hydrogen atom ([H]); 473
O-H: C=CC(=O)O[O] + hydrogen atom ([H]); 408
C-O: C=C[C]=O + [O]O; 343
O-O: C=CC([O])=O + hydroxyl radical ([OH]); 193

## C=CC(F)(F)F

C-F: C=C[C](F)F + fluorine atom ([F]); 484
C-H: C=[C]C(F)(F)F + hydrogen atom ([H]); 474
C-H: [CH]=CC(F)(F)F + hydrogen atom ([H]); 472
C-C: vinyl radical ([CH]=C) + F[C](F)F; 456

## vinylcyclobutane (C=CC1CCC1)

C-H: [CH]=CC1CCC1 + hydrogen atom ([H]); 465
C-H: C=[C]C1CCC1 + hydrogen atom ([H]); 449
C-C: vinyl radical ([CH]=C) + [CH]1CCC1; 425
C-H: C=CC1[CH]CC1 + hydrogen atom ([H]); 421
C-H: C=CC1C[CH]C1 + hydrogen atom ([H]); 420
C-H: C=C[C]1CCC1 + hydrogen atom ([H]); 354

## 1,3-butadiene (C=CC=C)

C-C: vinyl radical ([CH]=C) + vinyl radical ([CH]=C); 483
C-H: [CH]=CC=C + hydrogen atom ([H]); 468
C-H: C=[C]C=C + hydrogen atom ([H]); 424